Computed positions (Å), relaxed molecules. Atoms in the order of the SMILES, hydrogens last

C=C[C@H](C)Cl

Bonds of each atom but hydrogen, with their lengths:
C1: C2 1.33, H6 1.08, H7 1.08
C2: C1 1.33, C3 1.49, H8 1.08
C3: C2 1.49, C4 1.51, Cl5 1.81, H9 1.08
C4: C3 1.51, H10 1.09, H11 1.09, H12 1.09
Cl5: C3 1.81

Double bond: C1=C2

Angles: C1–C2–C3 123°, C2–C3–C4 113°, C2–C3–Cl5 108°, C4–C3–Cl5 109°

atom	x (Å)	y (Å)	z (Å)
C1	-0.73	0.40	-1.82
C2	-0.80	0.21	-0.51
C3	0.36	0.40	0.41
C4	0.72	-0.85	1.17
Cl5	-0.06	1.70	1.60
H6	0.18	0.75	-2.29
H7	-1.58	0.23	-2.46
H8	-1.72	-0.12	-0.04
H9	1.21	0.79	-0.14
H10	1.03	-1.63	0.47
H11	1.54	-0.66	1.86
H12	-0.13	-1.22	1.74

N#CC[C@@H]1CC[C@@H](C(=O)O)CC1

Bonds of each atom but hydrogen, with their lengths:
N1: C2 1.15
C2: N1 1.15, C3 1.46
C3: C2 1.46, C4 1.53, H13 1.09, H14 1.09
C4: C3 1.53, C5 1.52, C12 1.54, H15 1.09
C5: C4 1.52, C6 1.52, H16 1.09, H17 1.09
C6: C5 1.52, C7 1.52, H18 1.09, H19 1.10
C7: C6 1.52, C8 1.50, C11 1.54, H20 1.10
C8: C7 1.50, O9 1.21, O10 1.36
O9: C8 1.21
O10: C8 1.36, H21 0.96
C11: C7 1.54, C12 1.52, H22 1.09, H23 1.10
C12: C4 1.54, C11 1.52, H24 1.09, H25 1.09

Double bond: C8=O9
Triple bond: N1#C2

Angles: N1–C2–C3 179°, C2–C3–C4 112°, C3–C4–C5 112°, C3–C4–C12 111°, C5–C4–C12 110°, C4–C5–C6 112°, C5–C6–C7 111°, C6–C7–C8 112°, C6–C7–C11 111°, C8–C7–C11 109°, C7–C8–O9 126°, C7–C8–O10 112°, O9–C8–O10 122°, C7–C11–C12 110°, C4–C12–C11 111°

atom	x (Å)	y (Å)	z (Å)
N1	-1.09	-1.84	3.46
C2	-1.21	-2.08	2.34
C3	-1.35	-2.35	0.91
C4	-0.69	-1.27	0.05
C5	0.81	-1.18	0.30
C6	1.46	-0.11	-0.57
C7	0.81	1.24	-0.34
C8	1.41	2.30	-1.22
O9	2.09	2.11	-2.20
O10	1.09	3.55	-0.80
C11	-0.71	1.17	-0.60
C12	-1.35	0.10	0.27
H13	-0.90	-3.32	0.70
H14	-2.41	-2.42	0.68
H15	-0.85	-1.56	-0.99
H16	1.27	-2.15	0.10
H17	0.98	-0.95	1.35
H18	2.53	-0.05	-0.37
H19	1.36	-0.37	-1.63
H20	0.96	1.56	0.70
H21	1.49	4.16	-1.43
H22	-1.16	2.14	-0.40
H23	-0.87	0.94	-1.66
H24	-2.42	0.04	0.05
H25	-1.25	0.37	1.32